Calculated reaction thermochemistry (gas phase, 298.15 K, machine-learned potential, ±3 kJ/mol)

reaction	type	reaction enthalpy (kJ/mol)	ΔG (kJ/mol)
CCNC(=O)OCC(N)=O + water, O ⇌ CCNC(=O)O + NC(=O)CO	hydrolysis of the C(=O)-O bond	6.9	-3.4
CCNC(=O)OCC(N)=O + methane, C ⇌ ethane, CC + CNC(=O)OCC(N)=O	exchange of groups with methane	20.0	13.7
CCNC(=O)OCC1CC1 + chlorine, ClCl ⇌ O=C(NCCCl)OCC1CC1 + hydrogen chloride, Cl	chlorination of a saturated carbon	-121.9	-117.5
CCNC(=O)OCC1CC1 + hydrogen, [H][H] ⇌ CCNC(=O)OCC(C)C	opening of the three-membered ring with hydrogen	-158.4	-125.6
CCNC(=O)OCCl + water, O ⇌ CCNC(=O)O + OCCl	hydrolysis of the C(=O)-O bond	-4.3	-9.5
CCNC(=O)OCCl + chlorine, ClCl ⇌ CCNC(=O)OC(Cl)Cl + hydrogen chloride, Cl	chlorination of a saturated carbon	-115.6	-112.2
CCNC(=O)OCO + chlorine, ClCl ⇌ CCNC(=O)OC(O)Cl + hydrogen chloride, Cl	chlorination of a saturated carbon	-127.9	-124.1
CCNC(=O)OCO + chlorine, ClCl ⇌ O=C(NCCCl)OCO + hydrogen chloride, Cl	chlorination of a saturated carbon	-120.0	-116.0
CCNC(=O)OCS(C)(=O)=O + water, O ⇌ ethylamine, CCN + CS(=O)(=O)COC(=O)O	hydrolysis of the C(=O)-N bond	47.9	42.1
CCNC(=O)OCS(C)(=O)=O + water, O ⇌ CCNC(=O)O + CS(=O)(=O)CO	hydrolysis of the C(=O)-O bond	0.7	-6.9
CCNC(=O)OC[N+](=O)[O-] + 3 hydrogen, [H][H] ⇌ CCNC(=O)OCN + 2 water, O	reduction of the nitro group with hydrogen	-455.8	-444.2
CCNC(=O)OC[N+](=O)[O-] + water, O ⇌ CCNC(=O)O + O=[N+]([O-])CO	hydrolysis of the C(=O)-O bond	3.8	-4.2